Electron affinities of radicals (computed, gas phase, 298.15 K, ±0.5 kcal/mol)

| radical | anion | electron affinity (kcal/mol) |
| --- | --- | --- |
| [NH]c1ccc2nc(C=O)[nH]c2c1 | [NH-]c1ccc2nc(C=O)[nH]c2c1 | 52.6 |
| Nc1ccc2c(c1)[N]C(C=O)=N2 | Nc1ccc2nc(C=O)[n-]c2c1 | 72.5 |